## Geometry (calculated, isolated molecules, Å, at the energy minimum)

### O=C(C[C@H]1CCSC1)[C@]12CC[C@@H]1CCS2, C12H18OS2

33
O=C(C[C@H]1CCSC1)[C@]12CC[C@@H]1CCS2 C12H18OS2
H 0.786 0.706 1.216
H 0.059 -0.592 -2.638
H -0.737 0.284 1.974
H 1.164 4.315 2.238
C -0.199 2.663 -0.499
H -0.368 -4.604 0.474
O -1.599 -0.282 -0.707
C -0.780 -3.600 0.397
C -0.293 0.665 1.051
C 1.617 -0.779 -1.081
H -0.859 2.645 2.834
H 2.559 -1.309 -0.957
H -0.805 3.479 -0.889
H 1.510 2.587 2.355
H -1.929 1.951 0.561
C 0.933 3.339 1.820
H 1.116 -3.094 -1.270
H -1.070 -4.075 -1.707
H -1.713 -3.562 0.952
H 1.774 0.293 -0.970
S 0.446 -2.471 1.245
C 0.821 -1.300 -2.325
C -0.976 -3.182 -1.091
H -1.123 3.954 1.679
C 0.480 -1.416 -0.226
H 1.402 -1.635 -3.179
H -1.866 -2.572 -1.202
C -0.563 3.035 1.859
S 1.412 3.311 0.057
C -0.590 -0.351 -0.037
H -0.037 1.944 -1.300
C -0.856 2.045 0.733
C 0.282 -2.391 -1.366

Rotational constants (GHz): 0.994, 0.293, 0.275

### O=C(C[C@H]1CCS[C@H]1C(F)(F)F)[C@H]1CCc2cnnnc2C1, C14H16F3N3OS

38
O=C(C[C@H]1CCS[C@H]1C(F)(F)F)[C@H]1CCc2cnnnc2C1 C14H16F3N3OS
C -1.829 2.929 1.521
H 3.099 -2.498 -0.612
C -1.490 2.442 0.269
N -0.954 3.506 2.342
O -1.277 -1.064 -1.370
H 2.812 -1.817 0.992
C 2.422 -2.506 0.244
C 1.014 -2.086 -0.173
C -0.038 -1.315 2.063
C 0.973 -0.662 -0.710
H -0.928 -2.586 0.661
C -2.470 1.751 -0.635
H -2.842 2.861 1.899
H -1.965 2.488 -2.601
H -2.710 0.780 -0.196
C 0.400 2.172 -1.383
H -3.401 2.319 -0.664
C 2.301 -3.904 0.827
H 1.437 1.871 -1.247
F -0.722 -0.257 1.576
C -0.349 -0.285 -1.339
H 2.251 -4.656 0.043
H 1.745 -0.550 -1.478
N 0.714 3.184 0.789
C -0.153 2.614 -0.060
C -0.468 1.083 -2.010
H 1.227 0.066 0.063
H -2.539 0.823 -2.574
N 0.312 3.618 1.966
C 0.085 -2.404 1.014
F -0.712 -1.739 3.132
H -0.119 0.914 -3.034
F 1.140 -0.846 2.485
H 0.684 -2.754 -0.972
S 0.741 -3.927 1.769
C -1.924 1.548 -2.047
H 3.116 -4.149 1.503
H 0.417 3.035 -2.053

Rotational constants (GHz): 0.460, 0.198, 0.172

### O=C(C[C@H]1CCS[C@@H]1C(F)(F)F)[C@H]1CCc2cnnnc2C1, C14H16F3N3OS

38
O=C(C[C@H]1CCS[C@@H]1C(F)(F)F)[C@H]1CCc2cnnnc2C1 C14H16F3N3OS
N 3.769 1.282 3.075
H -2.587 -1.501 -0.870
C -0.160 0.317 2.038
F -0.363 -1.226 -5.047
F 0.000 0.762 -4.305
C 0.833 0.595 0.900
H 1.132 2.456 5.452
C -0.968 -0.131 -4.587
C 2.260 0.418 1.401
H -1.218 -2.628 -0.833
H 2.988 0.792 0.683
N 3.129 2.257 5.060
H -1.816 -3.476 -3.069
C -0.468 0.132 -1.272
C 0.526 -0.357 -0.242
C -1.813 -0.396 -3.360
H 0.675 1.621 0.550
O 1.033 -1.455 -0.304
C 0.005 1.348 3.147
C -1.832 -2.003 -1.480
N 4.072 1.848 4.223
H 0.037 0.921 -1.837
F -1.693 0.382 -5.583
H -1.187 0.329 1.671
H 0.036 -0.687 2.424
H -0.382 2.313 2.810
C -2.516 -2.812 -2.565
H -1.303 0.618 -0.756
C 2.488 1.102 2.716
C 1.850 2.099 4.723
H -0.111 -1.484 -2.620
S -3.151 -1.574 -3.729
H -0.578 1.068 4.025
C 1.447 1.516 3.534
H -3.360 -3.393 -2.200
H -2.264 0.560 -3.095
H 2.461 -0.649 1.518
C -0.972 -0.964 -2.197

Rotational constants (GHz): 0.693, 0.094, 0.089

### O=C(C[C@H]1CCS[C@@H]1C(F)(F)F)[C@@H]1CCc2cnnnc2C1, C14H16F3N3OS

38
O=C(C[C@H]1CCS[C@@H]1C(F)(F)F)[C@@H]1CCc2cnnnc2C1 C14H16F3N3OS
H -1.070 -2.374 0.427
C 0.345 -0.214 -0.488
H 0.405 1.884 -0.197
C -1.154 -0.451 -0.516
C 0.808 0.993 0.296
C -1.517 -1.400 0.636
H -3.444 -0.604 1.168
H -1.101 -1.046 1.580
H 1.958 2.913 1.607
C -3.014 -1.552 -1.779
F 3.818 0.566 2.895
F 1.731 0.944 3.263
H 0.321 0.948 1.274
C 2.319 1.099 0.436
C 3.023 1.483 -0.863
H -5.584 -2.481 0.141
N -5.542 -2.462 -1.903
N -4.856 -2.210 -3.008
C 4.444 1.852 -0.480
N -3.618 -1.766 -2.958
C 2.885 1.518 2.867
C -1.600 -1.057 -1.840
H 4.968 2.404 -1.257
H 2.991 0.660 -1.574
H -0.940 -1.892 -2.084
H -1.517 -0.345 -2.660
C 2.722 2.143 1.498
H -3.297 -2.326 1.449
F 3.202 2.427 3.791
C -4.967 -2.255 -0.720
H -1.663 0.504 -0.348
O 1.115 -0.984 -1.017
H 5.026 0.971 -0.214
S 4.267 2.942 0.960
C -3.672 -1.784 -0.580
H 2.708 0.128 0.748
C -3.030 -1.528 0.755
H 2.530 2.351 -1.307

Rotational constants (GHz): 0.687, 0.097, 0.089

### O=C(C[C@H]1CN[C@H]2CCC[C@H]2C1)[C@H]1CNc2nc[nH]c21, C15H22N4O

42
O=C(C[C@H]1CN[C@H]2CCC[C@H]2C1)[C@H]1CNc2nc[nH]c21 C15H22N4O
H -4.076 2.964 0.970
H -3.887 1.207 1.023
C 0.876 -2.492 -2.341
H 0.303 -1.613 -2.658
H -0.761 1.986 3.115
H -0.333 -0.956 -0.459
C -2.731 1.142 3.475
H -2.504 1.257 4.534
H 0.373 1.531 -0.772
O 2.580 0.124 -0.544
C -2.047 2.241 1.380
C -3.565 2.146 1.479
C -3.810 2.111 2.984
C 0.518 -0.825 0.219
H -1.761 2.359 -0.631
C 2.704 -2.483 -3.669
H -3.649 3.104 3.410
H -4.818 1.796 3.249
H 0.386 2.532 0.673
H 0.551 -1.737 0.825
H -1.619 -0.471 1.562
C 3.059 -1.791 -2.560
C -0.855 0.123 2.068
N 4.345 -1.370 -2.794
H 4.880 -0.738 -2.227
H 2.385 -2.804 -0.791
H 1.206 0.616 1.636
H 0.890 -3.142 -4.327
C 4.645 -1.783 -4.061
H 0.218 -3.169 -1.802
N 3.675 -2.487 -4.624
H -3.076 0.116 3.326
H -0.491 -0.473 2.908
C -1.507 1.402 2.573
C -0.055 1.631 0.224
H -1.747 3.289 1.536
N -1.507 1.735 0.123
C 2.073 -1.997 -1.470
N 1.485 -3.169 -3.512
C 1.785 -0.791 -0.600
H 5.575 -1.524 -4.537
C 0.289 0.403 1.085

Rotational constants (GHz): 1.116, 0.126, 0.123